Bonds broken and formed (calculated, gas phase, 298.15 K, bond dissociation enthalpies in kJ/mol, ±1.9 kJ/mol):

COCCC(C)OC + hydrogen ([H][H]) -> COC(C)C + dimethyl ether (COC)
Broken: C-C in COCCC(C)OC 369.9, H-H in hydrogen ([H][H]) 435.4
Formed: C-H in COC(C)C 430.0, C-H in dimethyl ether (COC) 402.0
ΔH = 805.3 - 832.0 = -26.7 kJ/mol